# Computed bond lengths and angles (gas phase, atoms numbered as in the SMILES, hydrogens last)

## CO[C@@]1(CO)CO[C@@H](Cl)Cc2ccncc21

bond: length (Å)
- C1-O2: 1.421
- O2-C3: 1.419
- C3-C4: 1.533
- C4-O5: 1.415
- C3-C6: 1.533
- C6-O7: 1.421
- O7-C8: 1.398
- C8-Cl9: 1.783
- C8-C10: 1.522
- C10-C11: 1.502
- C11:C12: 1.393
- C12:C13: 1.386
- C13:N14: 1.334
- N14:C15: 1.333
- C15:C16: 1.398
- C16-C3: 1.524
- C16:C11: 1.399
- C1-H17: 1.090
- C1-H18: 1.086
- C1-H19: 1.091
- C4-H20: 1.091
- C4-H21: 1.089
- O5-H22: 0.960
- C6-H23: 1.089
- C6-H24: 1.090
- C8-H25: 1.091
- C10-H26: 1.088
- C10-H27: 1.091
- C12-H28: 1.081
- C13-H29: 1.082
- C15-H30: 1.082

angle: value (degrees)
- C1-O2-C3: 115.3
- O2-C3-C4: 103.0
- O2-C3-C6: 110.5
- O2-C3-C16: 110.5
- C4-C3-C6: 108.1
- C4-C3-C16: 109.6
- C6-C3-C16: 114.4
- C3-C4-O5: 112.3
- C3-C6-O7: 113.5
- C6-O7-C8: 114.2
- O7-C8-Cl9: 105.9
- O7-C8-C10: 113.9
- Cl9-C8-C10: 110.1
- C8-C10-C11: 112.8

## CO[C@@]1(CO)CO[C@H](Cl)Cc2ccncc21

bond: length (Å)
- C1-O2: 1.420
- O2-C3: 1.427
- C3-C4: 1.528
- C4-O5: 1.410
- C3-C6: 1.537
- C6-O7: 1.424
- O7-C8: 1.377
- C8-Cl9: 1.819
- C8-C10: 1.522
- C10-C11: 1.504
- C11:C12: 1.392
- C12:C13: 1.387
- C13:N14: 1.334
- N14:C15: 1.334
- C15:C16: 1.397
- C16-C3: 1.522
- C16:C11: 1.399
- C1-H17: 1.086
- C1-H18: 1.091
- C1-H19: 1.091
- C4-H20: 1.093
- C4-H21: 1.090
- O5-H22: 0.962
- C6-H23: 1.086
- C6-H24: 1.089
- C8-H25: 1.085
- C10-H26: 1.090
- C10-H27: 1.088
- C12-H28: 1.082
- C13-H29: 1.082
- C15-H30: 1.082

angle: value (degrees)
- C1-O2-C3: 115.3
- O2-C3-C4: 103.1
- O2-C3-C6: 110.0
- O2-C3-C16: 110.4
- C4-C3-C6: 109.1
- C4-C3-C16: 108.9
- C6-C3-C16: 114.6
- C3-C4-O5: 111.6
- C3-C6-O7: 112.6
- C6-O7-C8: 114.4
- O7-C8-Cl9: 111.0
- O7-C8-C10: 114.3
- Cl9-C8-C10: 107.6
- C8-C10-C11: 111.3

## C#C/C=C/C(=O)C[Si](C)(C)C

bond: length (Å)
- C1#C2: 1.208
- C2-C3: 1.420
- C3=C4: 1.341
- C4-C5: 1.491
- C5=O6: 1.218
- C5-C7: 1.492
- C7-Si8: 1.899
- Si8-C9: 1.867
- Si8-C10: 1.861
- Si8-C11: 1.866
- C1-H12: 1.061
- C3-H13: 1.084
- C4-H14: 1.082
- C7-H15: 1.090
- C7-H16: 1.092
- C9-H17: 1.091
- C9-H18: 1.091
- C9-H19: 1.091
- C10-H20: 1.091
- C10-H21: 1.090
- C10-H22: 1.091
- C11-H23: 1.091
- C11-H24: 1.091
- C11-H25: 1.091

angle: value (degrees)
- C1-C2-C3: 178.7
- C2-C3-C4: 123.7
- C3-C4-C5: 120.2
- C4-C5-O6: 121.0
- C4-C5-C7: 116.6
- O6-C5-C7: 122.3
- C5-C7-Si8: 111.3
- C7-Si8-C9: 109.6
- C7-Si8-C10: 108.2
- C7-Si8-C11: 107.4
- C9-Si8-C10: 110.5
- C9-Si8-C11: 110.1
- C10-Si8-C11: 111.0

## C#C/C=C\C(=O)C[Si](C)(C)C

bond: length (Å)
- C1#C2: 1.208
- C2-C3: 1.423
- C3=C4: 1.346
- C4-C5: 1.488
- C5=O6: 1.222
- C5-C7: 1.490
- C7-Si8: 1.901
- Si8-C9: 1.866
- Si8-C10: 1.866
- Si8-C11: 1.862
- C1-H12: 1.062
- C3-H13: 1.083
- C4-H14: 1.082
- C7-H15: 1.091
- C7-H16: 1.087
- C9-H17: 1.090
- C9-H18: 1.091
- C9-H19: 1.091
- C10-H20: 1.091
- C10-H21: 1.091
- C10-H22: 1.091
- C11-H23: 1.091
- C11-H24: 1.091
- C11-H25: 1.091

angle: value (degrees)
- C1-C2-C3: 175.0
- C2-C3-C4: 128.7
- C3-C4-C5: 130.3
- C4-C5-O6: 116.9
- C4-C5-C7: 121.6
- O6-C5-C7: 121.5
- C5-C7-Si8: 110.7
- C7-Si8-C9: 110.6
- C7-Si8-C10: 107.6
- C7-Si8-C11: 107.3
- C9-Si8-C10: 110.3
- C9-Si8-C11: 109.7
- C10-Si8-C11: 111.3

## Fc1ccc(CCCCc2ccccc2)cc1

bond: length (Å)
- F1-C2: 1.345
- C2:C3: 1.384
- C3:C4: 1.389
- C4:C5: 1.396
- C5-C6: 1.505
- C6-C7: 1.531
- C7-C8: 1.521
- C8-C9: 1.531
- C9-C10: 1.505
- C10:C11: 1.396
- C11:C12: 1.389
- C12:C13: 1.392
- C13:C14: 1.389
- C14:C15: 1.392
- C5:C16: 1.393
- C16:C17: 1.392
- C17:C2: 1.381
- C15:C10: 1.393
- C3-H18: 1.080
- C4-H19: 1.082
- C6-H20: 1.092
- C6-H21: 1.092
- C7-H22: 1.093
- C7-H23: 1.094
- C8-H24: 1.094
- C8-H25: 1.093
- C9-H26: 1.092
- C9-H27: 1.092
- C11-H28: 1.083
- C12-H29: 1.081
- C13-H30: 1.081
- C14-H31: 1.081
- C15-H32: 1.083
- C16-H33: 1.082
- C17-H34: 1.080

angle: value (degrees)
- F1-C2-C3: 118.9
- F1-C2-C17: 119.0
- C3-C2-C17: 122.1
- C2-C3-C4: 118.5
- C3-C4-C5: 121.3
- C4-C5-C6: 120.4
- C4-C5-C16: 118.3
- C6-C5-C16: 121.3
- C5-C6-C7: 112.7
- C6-C7-C8: 112.9
- C7-C8-C9: 113.0
- C8-C9-C10: 112.6
- C9-C10-C11: 120.3
- C9-C10-C15: 121.2

## OCn1ncc2c(OCCc3cncnc3)c3cnccc3nc21

bond: length (Å)
- O1-C2: 1.396
- C2-N3: 1.446
- N3:N4: 1.357
- N4:C5: 1.312
- C5:C6: 1.438
- C6:C7: 1.388
- C7-O8: 1.338
- O8-C9: 1.426
- C9-C10: 1.516
- C10-C11: 1.500
- C11:C12: 1.391
- C12:N13: 1.332
- N13:C14: 1.333
- C14:N15: 1.333
- N15:C16: 1.333
- C7:C17: 1.419
- C17:C18: 1.421
- C18:N19: 1.310
- N19:C20: 1.364
- C20:C21: 1.366
- C21:C22: 1.416
- C22:N23: 1.353
- N23:C24: 1.319
- C24:N3: 1.354
- C24:C6: 1.427
- C16:C11: 1.390
- C22:C17: 1.423
- O1-H25: 0.963
- C2-H26: 1.084
- C2-H27: 1.091
- C5-H28: 1.075
- C9-H29: 1.092
- C9-H30: 1.091
- C10-H31: 1.090
- C10-H32: 1.091
- C12-H33: 1.084
- C14-H34: 1.081
- C16-H35: 1.085
- C18-H36: 1.082
- C20-H37: 1.081
- C21-H38: 1.080

angle: value (degrees)
- O1-C2-N3: 111.9
- C2-N3-N4: 123.1
- C2-N3-C24: 124.6
- N4-N3-C24: 112.1
- N3-N4-C5: 106.9
- N4-C5-C6: 111.2
- C5-C6-C7: 140.5
- C5-C6-C24: 103.4
- C7-C6-C24: 116.1
- C6-C7-O8: 126.6
- C6-C7-C17: 117.2
- O8-C7-C17: 116.2
- C7-O8-C9: 118.4
- O8-C9-C10: 107.0